Conformers, calculated (gas phase, atoms numbered as in the SMILES, hydrogens last, ±0.1 kcal/mol)

**c1ccc2c(c1)NCC[C@@H]2COC1CCCC1**

| conformer | shape | ΔE (kcal/mol) |
| --- | --- | --- |
| 1 | C9-C10-C11-O12 60°; C10-C11-O12-C13 -176°; C11-O12-C13-C14 -71° | 0.00 |
| 2 | C9-C10-C11-O12 157°; C10-C11-O12-C13 172°; C11-O12-C13-C14 -80° | 0.08 |
| 3 | C9-C10-C11-O12 58°; C10-C11-O12-C13 176°; C11-O12-C13-C14 -173° | 0.90 |
| 4 | C9-C10-C11-O12 160°; C10-C11-O12-C13 176°; C11-O12-C13-C14 -166° | 0.98 |

**CC(C)N(C(=O)O)P(C)C**

| conformer | shape | ΔE (kcal/mol) |
| --- | --- | --- |
| 1 | C1-C2-N4-C5 120°; C2-N4-C5-O6 180°; N4-C5-O7-H18 -180°; C2-N4-P8-C9 -127° | 0.00 |
| 2 | C1-C2-N4-C5 -65°; C2-N4-C5-O6 180°; N4-C5-O7-H18 180°; C2-N4-P8-C9 -128° | 1.10 |
| 3 | C1-C2-N4-C5 64°; C2-N4-C5-O6 0°; N4-C5-O7-H18 -180°; C2-N4-P8-C9 51° | 1.43 |

**CC#CC[C@@](N)([SiH3])C#N**

| conformer | shape | ΔE (kcal/mol) |
| --- | --- | --- |
| 1 | C3-C4-C5-N6 60°; C4-C5-N6-H15 -174° | 0.00 |
| 2 | C3-C4-C5-N6 -175°; C4-C5-N6-H15 -179° | 0.56 |
| 3 | C3-C4-C5-N6 -61°; C4-C5-N6-H15 -63° | 0.90 |
| 4 | C3-C4-C5-N6 55°; C4-C5-N6-H15 62° | 1.55 |
| 5 | C3-C4-C5-N6 -65°; C4-C5-N6-H15 -58° | 2.02 |

**C[Si](C)(CS(N)(=O)=O)C(=O)c1cc(CN)c2ncoc2c1O**

| conformer | shape | ΔE (kcal/mol) |
| --- | --- | --- |
| 1 | C1-Si2-C4-S5 -82°; Si2-C4-S5-N6 170°; C4-S5-N6-H31 -115°; C1-Si2-C9-O10 119°; Si2-C9-C11-C12 2°; hydrogen bond O22-H···O10 1.69 Å | 0.00 |
| 2 | C1-Si2-C4-S5 77°; Si2-C4-S5-N6 -159°; C4-S5-N6-H31 113°; C1-Si2-C9-O10 15°; Si2-C9-C11-C12 6°; hydrogen bond O22-H···O10 1.71 Å | 0.06 |
| 3 | C1-Si2-C4-S5 -45°; Si2-C4-S5-N6 77°; C4-S5-N6-H31 -121°; C1-Si2-C9-O10 -115°; Si2-C9-C11-C12 0°; hydrogen bond O22-H···O10 1.69 Å | 0.08 |
| 4 | C1-Si2-C4-S5 -179°; Si2-C4-S5-N6 -58°; C4-S5-N6-H31 -118°; C1-Si2-C9-O10 125°; Si2-C9-C11-C12 0°; hydrogen bond O22-H···O10 1.68 Å | 0.27 |
| 5 | C1-Si2-C4-S5 -83°; Si2-C4-S5-N6 -76°; C4-S5-N6-H31 -121°; C1-Si2-C9-O10 118°; Si2-C9-C11-C12 1°; hydrogen bond O22-H···O10 1.69 Å | 0.35 |

**CO[C@@H]1NC(=O)[C@@H]1B(O)O**

| conformer | shape | ΔE (kcal/mol) |
| --- | --- | --- |
| 1 | C1-O2-C3-N4 -168°; C5-C7-B8-O9 25°; C7-B8-O9-H17 -3°; C7-B8-O10-H18 -178°; hydrogen bond O9-H···O6 2.16 Å | 0.00 |
| 2 | C1-O2-C3-N4 -73°; C5-C7-B8-O9 55°; C7-B8-O9-H17 -8°; C7-B8-O10-H18 10°; hydrogen bond O10-H···O2 2.01 Å | 0.90 |
| 3 | C1-O2-C3-N4 -70°; C5-C7-B8-O9 179°; C7-B8-O9-H17 4°; C7-B8-O10-H18 -179° | 4.58 |

**CO[C@@H]1NC(=O)[C@H]1B(O)O**

| conformer | shape | ΔE (kcal/mol) |
| --- | --- | --- |
| 1 | C1-O2-C3-N4 -75°; C5-C7-B8-O9 -32°; C7-B8-O9-H17 5°; C7-B8-O10-H18 179°; hydrogen bond O9-H···O6 2.17 Å | 0.00 |
| 2 | C1-O2-C3-N4 179°; C5-C7-B8-O9 152°; C7-B8-O9-H17 0°; C7-B8-O10-H18 4°; hydrogen bond O10-H···O6 2.18 Å | 3.64 |
| 3 | C1-O2-C3-N4 -74°; C5-C7-B8-O9 -107°; C7-B8-O9-H17 176°; C7-B8-O10-H18 -177° | 5.72 |
| 4 | C1-O2-C3-N4 179°; C5-C7-B8-O9 -111°; C7-B8-O9-H17 176°; C7-B8-O10-H18 -177° | 6.18 |